# Conformers (calculated, isolated molecules, atoms numbered as in the SMILES, hydrogens last, ±0.1 kcal/mol)

## C=C[C@H]1C[C@@H](C(=O)C2CCC2)C[C@H]1CO

conformer	shape	relative energy (kcal/mol)
1	C1-C2-C3-C4 0°; C4-C5-C6-O7 -131°; C5-C6-C8-C9 -101°; C12-C13-C14-O15 60°; C13-C14-O15-H35 77°	0.00
2	C1-C2-C3-C4 123°; C4-C5-C6-O7 29°; C5-C6-C8-C9 -177°; C12-C13-C14-O15 179°; C13-C14-O15-H35 -73°	0.06
3	C1-C2-C3-C4 123°; C4-C5-C6-O7 -136°; C5-C6-C8-C9 -96°; C12-C13-C14-O15 59°; C13-C14-O15-H35 -177°	0.26
4	C1-C2-C3-C4 4°; C4-C5-C6-O7 14°; C5-C6-C8-C9 100°; C12-C13-C14-O15 -60°; C13-C14-O15-H35 175°	0.34
5	C1-C2-C3-C4 -8°; C4-C5-C6-O7 -3°; C5-C6-C8-C9 -99°; C12-C13-C14-O15 -63°; C13-C14-O15-H35 -65°	1.22

## C=C[C@H]1C[C@H](C(=O)Cc2ccccc2)C[C@H](C(=O)O)C[C@H]1CC

conformer	shape	relative energy (kcal/mol)
1	C1-C2-C3-C4 118°; C4-C5-C6-O7 -47°; C5-C6-C8-C9 61°; C6-C8-C9-C10 -96°; C15-C16-C17-O18 133°	0.00
2	C1-C2-C3-C4 18°; C4-C5-C6-O7 -48°; C5-C6-C8-C9 61°; C6-C8-C9-C10 -96°; C15-C16-C17-O18 129°	0.25
3	C1-C2-C3-C4 109°; C4-C5-C6-O7 -47°; C5-C6-C8-C9 59°; C6-C8-C9-C10 -100°; C15-C16-C17-O18 -123°	1.10
4	C1-C2-C3-C4 113°; C4-C5-C6-O7 -106°; C5-C6-C8-C9 -165°; C6-C8-C9-C10 -74°; C15-C16-C17-O18 -99°	1.67
5	C1-C2-C3-C4 118°; C4-C5-C6-O7 -88°; C5-C6-C8-C9 -170°; C6-C8-C9-C10 68°; C15-C16-C17-O18 126°	2.03

## C=C[C@H]1C[C@H](C(=O)Cc2ccccc2)C[C@@H](C(=O)O)C[C@H]1CC

conformer	shape	relative energy (kcal/mol)
1	C1-C2-C3-C4 102°; C4-C5-C6-O7 -94°; C5-C6-C8-C9 70°; C6-C8-C9-C10 -116°; C15-C16-C17-O18 28°	0.00
2	C1-C2-C3-C4 125°; C4-C5-C6-O7 -42°; C5-C6-C8-C9 -66°; C6-C8-C9-C10 -67°; C15-C16-C17-O18 -143°	0.14
3	C1-C2-C3-C4 106°; C4-C5-C6-O7 -25°; C5-C6-C8-C9 -42°; C6-C8-C9-C10 -71°; C15-C16-C17-O18 16°	0.60
4	C1-C2-C3-C4 1°; C4-C5-C6-O7 -90°; C5-C6-C8-C9 -176°; C6-C8-C9-C10 -100°; C15-C16-C17-O18 81°	1.56
5	C1-C2-C3-C4 128°; C4-C5-C6-O7 80°; C5-C6-C8-C9 65°; C6-C8-C9-C10 63°; C15-C16-C17-O18 10°	1.94

## C=C[C@H]1C[C@H](C(=O)Cc2ccccc2)C[C@@H](C(=O)O)C[C@@H]1CC

conformer	shape	relative energy (kcal/mol)
1	C1-C2-C3-C4 -27°; C4-C5-C6-O7 -119°; C5-C6-C8-C9 -108°; C6-C8-C9-C10 117°; C15-C16-C17-O18 10°	0.00
2	C1-C2-C3-C4 -128°; C4-C5-C6-O7 -43°; C5-C6-C8-C9 -70°; C6-C8-C9-C10 113°; C15-C16-C17-O18 106°	1.74
3	C1-C2-C3-C4 117°; C4-C5-C6-O7 -34°; C5-C6-C8-C9 162°; C6-C8-C9-C10 111°; C15-C16-C17-O18 106°	2.37
4	C1-C2-C3-C4 -129°; C4-C5-C6-O7 -90°; C5-C6-C8-C9 -171°; C6-C8-C9-C10 74°; C15-C16-C17-O18 27°	2.90
5	C1-C2-C3-C4 16°; C4-C5-C6-O7 -128°; C5-C6-C8-C9 -95°; C6-C8-C9-C10 -52°; C15-C16-C17-O18 26°	3.19

## C=C[C@H]1C[C@@H](C(=O)Cc2ccccc2)C[C@H](C(=O)O)C[C@H]1CC

conformer	shape	relative energy (kcal/mol)
1	C1-C2-C3-C4 -4°; C4-C5-C6-O7 16°; C5-C6-C8-C9 -103°; C6-C8-C9-C10 122°; C15-C16-C17-O18 -8°	0.00
2	C1-C2-C3-C4 110°; C4-C5-C6-O7 132°; C5-C6-C8-C9 -49°; C6-C8-C9-C10 124°; C15-C16-C17-O18 10°	0.49
3	C1-C2-C3-C4 110°; C4-C5-C6-O7 27°; C5-C6-C8-C9 -154°; C6-C8-C9-C10 110°; C15-C16-C17-O18 2°	2.34
4	C1-C2-C3-C4 127°; C4-C5-C6-O7 -95°; C5-C6-C8-C9 -50°; C6-C8-C9-C10 -73°; C15-C16-C17-O18 -114°	2.43
5	C1-C2-C3-C4 -141°; C4-C5-C6-O7 88°; C5-C6-C8-C9 178°; C6-C8-C9-C10 -71°; C15-C16-C17-O18 -79°	3.40

## C=C[C@H]1C[C@H](C(=O)N(C(N)=O)c2cocn2)C[C@@H]2CCC[C@@H]2C1

conformer	shape	relative energy (kcal/mol)
1	C1-C2-C3-C4 114°; C4-C5-C6-O7 -91°; C5-C6-N8-C9 -176°; C6-N8-C9-N10 5°; N8-C9-N10-H31 -8°; hydrogen bond N10-H···O7 1.83 Å	0.00
2	C1-C2-C3-C4 -116°; C4-C5-C6-O7 -39°; C5-C6-N8-C9 174°; C6-N8-C9-N10 1°; N8-C9-N10-H31 2°; hydrogen bond N10-H···O7 1.83 Å	2.37
3	C1-C2-C3-C4 -7°; C4-C5-C6-O7 -39°; C5-C6-N8-C9 174°; C6-N8-C9-N10 2°; N8-C9-N10-H31 -179°; hydrogen bond N10-H···O7 1.83 Å	2.91
4	C1-C2-C3-C4 -14°; C4-C5-C6-O7 -64°; C5-C6-N8-C9 -162°; C6-N8-C9-N10 -12°; N8-C9-N10-H31 2°; hydrogen bond N10-H···O7 1.82 Å	3.15
5	C1-C2-C3-C4 -118°; C4-C5-C6-O7 -8°; C5-C6-N8-C9 -31°; C6-N8-C9-N10 160°; N8-C9-N10-H31 174°; hydrogen bond N10-H···N16 1.94 Å	4.54